**Proton affinities (computed, isolated molecules, 298.15 K, from a machine-learned potential, ±0.5 kcal/mol)**

**FC(F)(F)C1CCON1**

{"ion_formed": "FC(F)(F)C1CCO[NH2+]1", "atom": "N", "proton_affinity_kcal_per_mol": 204.3}
{"ion_formed": "FC(F)(F)C1CC[OH+]N1", "atom": "O", "proton_affinity_kcal_per_mol": 186.1}

**FC(F)(F)C1CCSCC1**

{"ion_formed": "FC(F)(F)C1CC[SH+]CC1", "atom": "S", "proton_affinity_kcal_per_mol": 198.1}

**FC(F)(F)C1CCSN1**

{"ion_formed": "FC(F)(F)C1CCS[NH2+]1", "atom": "N", "proton_affinity_kcal_per_mol": 206.6}
{"ion_formed": "FC(F)(F)C1CC[SH+]N1", "atom": "S", "proton_affinity_kcal_per_mol": 197.1}

**FC(F)(F)C1CNC1**

{"ion_formed": "FC(F)(F)C1C[NH2+]C1", "atom": "N", "proton_affinity_kcal_per_mol": 216.9}

**FC(F)(F)C1CNCC1CNc1ccncc1**

{"ion_formed": "FC(F)(F)C1CNCC1CNc1cc[nH+]cc1", "atom": "N", "proton_affinity_kcal_per_mol": 241.8}
{"ion_formed": "FC(F)(F)C1C[NH2+]CC1CNc1ccncc1", "atom": "N", "proton_affinity_kcal_per_mol": 221.0}
{"ion_formed": "FC(F)(F)C1CNCC1C[NH2+]c1ccncc1", "atom": "N", "proton_affinity_kcal_per_mol": 218.7}

**FC(F)(F)C1COCS1**

{"ion_formed": "FC(F)(F)C1COC[SH+]1", "atom": "S", "proton_affinity_kcal_per_mol": 186.4}
{"ion_formed": "FC(F)(F)C1C[OH+]CS1", "atom": "O", "proton_affinity_kcal_per_mol": 180.0}

**FC(F)(F)C1NCCN1**

{"ion_formed": "FC(F)(F)C1NCC[NH2+]1", "atom": "N", "proton_affinity_kcal_per_mol": 213.5}